Bond dissociation enthalpy by substituent, computed (gas phase, 298.15 K, machine-learned potential, ±2 kJ/mol)

substituent	molecule	product	bond dissociation enthalpy (kJ/mol)
dimethylamino	COC(=O)c1cc(N(C)C)[nH]n1	COC(=O)C1=N[N]C(N(C)C)=C1 + [H]	364.6
methylthio	COC(=O)c1cc(SC)[nH]n1	COC(=O)C1=N[N]C(SC)=C1 + [H]	412.2
vinyl	C=Cc1cc(C(=O)OC)n[nH]1	C=CC1=CC(C(=O)OC)=N[N]1 + [H]	425.1
chloro	COC(=O)c1cc(Cl)[nH]n1	COC(=O)C1=N[N]C(Cl)=C1 + [H]	439.8
carbamoyl	COC(=O)c1cc(C(N)=O)[nH]n1	COC(=O)C1=N[N]C(C(N)=O)=C1 + [H]	465.2